**Calculated isomers (isolated molecules, 298.15 K)**

C11H11NO2 (±0.2 kcal/mol):

isomer: ΔH relative to the lowest isomer listed (kcal/mol)
C=C/C=C\C(=O)OCc1ccncc1: 1.6
C=C/C=C/C(=O)OCc1ccncc1: 0.0

C9H16N2O (±0.2 kcal/mol):

N#C[C@H]1CC[C@H](CN)C[C@H]1CO: 3.3
N#C[C@H]1CC[C@@H](CN)C[C@@H]1CO: 2.0
N#C[C@H]1CC[C@H](CN)C[C@@H]1CO: 0.4
N#C[C@H]1CC[C@@H](CN)C[C@H]1CO: 0.0

C8H9ClO (±0.2 kcal/mol):

O=C[C@@H]1C=C[C@@H](CCl)C=C1: 0.2
O=C[C@@H]1C=C[C@H](CCl)C=C1: 0.0

C7H8N2O (±0.5 kcal/mol):

c1cc(/N=N/C2CC2)co1: 63.9
O=CNNc1ccccc1: 13.1
CCC(=O)c1ccncn1: 0.0

C6H10OS (±0.18 kcal/mol):

C/C=C\C=C/[S@](C)=O: 4.0
C/C=C/C=C\[S@](C)=O: 2.5
C/C=C\C=C\[S@](C)=O: 1.1
C/C=C/C=C/[S@](C)=O: 0.0

C13H19FN4O (±0.3 kcal/mol):

CC(=O)N[C@H]1CCC[C@H]1/N=N/[C@H]1CC[C@](F)(C#N)C1: 2.5
CC(=O)N[C@H]1CCC[C@H]1/N=N/[C@@H]1CC[C@](F)(C#N)C1: 0.0

C11H13N3O7S3 (±0.3 kcal/mol):

CS(=O)(=O)c1cncc2c1[C@H](S(=O)(=O)[C@@]1([N+](=O)[O-])CNCSC1)O2: 3.2
CS(=O)(=O)c1cncc2c1[C@H](S(=O)(=O)[C@]1([N+](=O)[O-])CNCSC1)O2: 0.0

C7H12O4 (±0.5 kcal/mol):

COC(=O)CCCC(=O)OC: 12.6
COC(=O)CCCOC(C)=O: 9.6
CC(=O)OCCCOC(C)=O: 6.5
COC(=O)CCCCC(=O)O: 2.7
CC(=O)OCCCCC(=O)O: 0.0